Distorted molecules: calculated positions (bohr), displacements from the relaxed shape (bohr), forces (hartree/bohr, ±0.00018) and work on the way back, half of force times distance (hartree); atoms in the order of the SMILES, hydrogens last

OC[C@@H]1C[C@@H]1Cl:

atom x y z dx dy dz Fx Fy Fz work
O1 -3.787 1.780 0.856 -0.004 -0.030 -0.009 0.0101 -0.0036 0.0218 0.0001
C2 -1.137 1.493 1.418 0.066 -0.097 -0.119 -0.0592 0.0672 0.0507 0.0082
C3 -0.240 -0.810 0.697 -0.125 0.109 -0.075 0.0444 -0.0924 -0.0112 0.0074
C4 2.656 -0.993 0.054 0.018 0.078 0.019 -0.0865 -0.1475 -0.0026 0.0066
C5 0.480 -1.290 -1.940 -0.144 0.081 -0.021 0.0374 -0.0883 0.0479 0.0068
Cl6 0.098 0.882 -4.080 -0.065 -0.146 0.096 -0.0112 0.0441 -0.0539 0.0054
H7 -3.723 1.705 -0.911 0.143 -0.098 0.036 -0.0128 0.0012 -0.0288 0.0015
H8 -0.931 1.616 3.422 0.195 -0.170 -0.161 -0.0052 0.0046 0.0179 0.0023
H9 -0.237 3.083 0.751 -0.148 -0.036 0.042 0.0278 0.0337 -0.0232 0.0032
H10 -1.295 -2.290 1.742 -0.361 0.243 0.023 0.0176 0.0012 -0.0115 0.0032
H11 3.731 -2.848 0.479 0.007 -0.126 -0.063 -0.0234 0.0349 -0.0055 0.0021
H12 3.698 0.487 0.086 0.027 -0.201 0.071 0.0612 0.1028 0.0004 0.0095
H13 0.294 -3.400 -2.464 0.000 -0.191 0.270 -0.0003 0.0422 -0.0020 0.0043

Sum of the work: 0.0605 hartree. Energy above the relaxed shape: 0.0567 hartree

C=C[C@@H](OC(=O)CCO)C1CCC1:

atom x y z dx dy dz Fx Fy Fz work
C1 4.757 -0.857 -2.064 -0.275 -0.154 0.362 0.2385 0.1530 -0.0549 0.0545
C2 3.271 0.876 -1.752 -0.026 -0.182 0.211 0.0642 0.2082 -0.0259 0.0225
C3 0.910 0.414 -1.432 0.311 -0.046 -0.051 -0.2399 0.0030 0.0595 0.0389
O4 0.112 1.302 1.237 0.057 0.037 0.048 0.0104 -0.0307 0.0238 -0.0003
C5 0.556 -0.549 3.283 -0.016 -0.154 0.259 -0.0050 0.0297 -0.0959 0.0147
O6 1.352 -2.597 2.699 0.051 -0.068 0.052 -0.0049 0.0015 0.0201 -0.0003
C7 -0.008 0.767 5.625 -0.152 0.041 0.025 0.1071 -0.0675 0.0664 0.0087
C8 0.053 -1.368 8.018 -0.097 -0.087 0.366 0.0856 -0.0780 -0.3011 0.0559
O9 2.516 -2.638 7.694 0.005 -0.133 -0.168 -0.0346 0.0588 0.1341 0.0153
C10 -1.195 1.843 -3.031 0.045 -0.030 0.019 -0.0119 -0.0281 -0.0082 -0.0001
C11 -1.433 1.036 -5.870 -0.154 0.225 -0.093 0.0889 -0.1819 0.1209 0.0329
C12 -3.640 -0.804 -4.947 -0.009 -0.034 0.118 0.0213 -0.0018 -0.0176 0.0011
C13 -4.046 0.825 -2.654 -0.052 -0.124 0.078 0.0135 0.0419 -0.0275 0.0040
H14 7.003 -0.056 -2.903 0.039 0.150 -0.044 -0.0647 -0.0324 0.0320 0.0044
H15 4.583 -2.521 -2.210 0.026 0.169 0.149 -0.0334 -0.2309 -0.0094 0.0206
H16 3.741 3.142 -2.075 -0.049 0.096 -0.082 -0.0037 -0.0629 0.0134 0.0035
H17 0.419 -1.513 -1.350 0.131 0.060 0.144 -0.0026 -0.0274 -0.0064 0.0015
H18 1.789 1.972 5.805 0.134 -0.117 -0.135 -0.0273 -0.0125 0.0055 0.0015
H19 -1.494 1.872 5.461 0.137 0.097 -0.117 -0.0732 0.0511 -0.0055 0.0022
H20 -0.108 -0.575 9.466 0.112 -0.174 -0.007 -0.0146 0.1153 0.2297 0.0117
H21 -1.366 -2.596 7.522 -0.008 0.053 0.236 -0.0358 -0.0315 -0.0006 0.0008
H22 2.800 -3.293 6.189 0.008 0.019 -0.067 -0.0006 -0.0362 -0.0968 -0.0029
H23 -0.980 3.779 -2.826 -0.063 -0.118 0.023 0.0072 0.0389 0.0121 0.0024
H24 -1.725 2.137 -7.247 0.005 -0.142 -0.103 -0.0276 0.0927 -0.0984 0.0016
H25 0.528 -0.405 -6.474 0.126 -0.212 -0.068 -0.0547 0.0475 0.0119 0.0089
H26 -5.097 -0.788 -6.360 0.067 0.049 0.071 -0.0129 -0.0159 0.0004 0.0008
H27 -2.959 -2.706 -4.264 0.177 -0.010 0.271 -0.0072 0.0181 -0.0214 0.0036
H28 -5.535 2.280 -3.103 -0.194 -0.178 -0.006 0.0214 -0.0063 0.0072 0.0015
H29 -4.592 -0.061 -0.988 -0.126 -0.115 -0.049 -0.0036 -0.0158 0.0328 -0.0003

Sum of the work: 0.3094 hartree. Energy above the relaxed shape: 0.3004 hartree

O=C(O)CCSCOc1ccccc1:

atom x y z dx dy dz Fx Fy Fz work
O1 -1.498 -3.186 2.005 -0.048 0.195 0.131 0.4716 -0.4427 0.0229 0.0530
C2 -2.893 -1.933 1.867 0.169 -0.157 0.021 -0.4972 0.4788 -0.0197 0.0798
O3 -4.454 -1.188 -0.287 0.025 0.099 -0.084 0.0272 -0.0339 0.0076 0.0017
C4 -3.791 -0.150 4.110 0.037 0.015 0.047 -0.0036 -0.0141 -0.0018 0.0002
C5 -1.673 0.001 6.157 0.137 0.066 0.049 -0.1091 0.0719 -0.0033 0.0052
S6 0.659 2.167 5.497 0.033 -0.120 -0.142 0.0133 0.0652 0.0439 0.0068
C7 2.075 1.344 2.742 0.006 0.147 -0.051 0.0178 -0.0811 -0.0279 0.0052
O8 0.563 1.777 0.626 0.036 -0.092 -0.074 -0.0224 0.0212 0.0143 0.0019
C9 1.358 1.106 -1.643 0.040 0.012 -0.011 -0.0131 -0.0055 -0.0475 0.0000
C10 3.472 -0.376 -2.192 -0.051 -0.111 -0.115 0.0268 0.0179 0.0893 0.0068
C11 4.171 -0.931 -4.609 0.037 0.019 -0.060 -0.0163 -0.0032 -0.0102 0.0000
C12 2.580 -0.269 -6.543 0.004 0.029 0.009 0.0334 -0.0305 -0.0375 0.0005
C13 0.437 1.030 -5.901 0.066 -0.034 0.178 -0.0491 0.0174 -0.1239 0.0129
C14 -0.303 1.846 -3.708 -0.041 0.086 -0.071 0.0586 -0.0239 0.1044 0.0059
H15 -3.900 -2.362 -1.606 -0.039 0.016 -0.076 -0.0073 0.0108 0.0025 -0.0001
H16 -4.366 1.710 3.490 -0.042 -0.002 0.098 0.0061 0.0036 -0.0076 0.0005
H17 -5.582 -0.933 4.868 -0.034 0.091 0.047 0.0125 -0.0035 -0.0003 0.0004
H18 -2.795 0.491 7.994 -0.137 0.013 0.090 0.0330 0.0006 -0.0293 0.0036
H19 -0.966 -1.663 6.383 -0.025 0.252 0.038 0.0450 -0.1073 0.0174 0.0138
H20 3.911 2.196 2.425 0.006 0.068 -0.239 0.0032 0.0070 0.0110 0.0011
H21 2.372 -0.833 2.827 0.059 0.014 -0.043 0.0029 0.0318 -0.0014 -0.0003
H22 4.785 -0.800 -0.417 0.021 0.005 0.134 -0.0276 0.0028 -0.0470 0.0034
H23 5.748 -2.064 -4.941 -0.101 -0.058 -0.052 0.0256 -0.0133 -0.0050 0.0008
H24 3.116 -1.019 -8.528 0.049 -0.181 -0.070 -0.0181 0.0220 0.0346 0.0036
H25 -0.949 1.647 -7.433 -0.093 0.053 0.190 0.0235 -0.0153 0.0113 0.0004
H26 -1.971 2.705 -3.226 -0.010 -0.111 0.006 -0.0368 0.0230 0.0031 0.0011

Sum of the work: 0.2082 hartree. Energy above the relaxed shape: 0.1828 hartree

C/C=C(\O)CCOC:

atom x y z dx dy dz Fx Fy Fz work
C1 -5.284 -0.007 -3.592 -0.036 0.075 0.001 0.0438 -0.0308 0.0190 0.0019
C2 -2.573 0.393 -3.542 -0.072 -0.151 -0.158 0.0887 -0.0119 0.1005 0.0102
C3 -0.834 -0.388 -1.481 0.090 0.106 0.225 -0.0690 -0.0325 -0.1088 0.0171
O4 -1.874 -2.416 -0.105 -0.103 -0.129 -0.059 0.0877 0.0269 0.0695 0.0083
C5 2.120 -0.061 -1.701 0.286 -0.195 -0.157 -0.1750 0.1981 0.0994 0.0521
C6 2.531 1.022 1.190 -0.112 -0.001 0.131 0.0653 -0.0360 -0.0716 0.0083
O7 2.121 -1.098 2.824 -0.289 -0.058 0.064 0.0294 0.0212 0.0031 0.0048
C8 2.934 -0.441 5.330 -0.050 -0.103 0.061 -0.0660 0.0521 -0.0237 0.0018
H9 -5.582 -0.740 -5.334 0.109 0.124 0.116 -0.0285 -0.0141 -0.0580 0.0058
H10 -6.269 1.518 -3.072 0.145 -0.082 0.279 -0.0407 0.0655 0.0040 0.0051
H11 -5.845 -1.366 -2.290 -0.054 0.092 -0.121 -0.0041 -0.0310 0.0245 0.0028
H12 -1.705 1.772 -4.654 0.000 -0.131 0.032 0.0068 0.0211 -0.0252 0.0018
H13 -0.438 -2.422 1.486 0.079 0.032 0.217 -0.0615 -0.0079 -0.0548 0.0085
H14 2.946 -1.540 -2.020 -0.013 -0.009 0.006 0.0976 -0.1614 -0.0351 0.0000
H15 2.236 1.520 -3.025 -0.028 -0.085 -0.108 0.0133 -0.0073 0.0010 -0.0001
H16 1.396 2.564 1.691 -0.055 -0.028 -0.006 -0.0236 0.0198 0.0025 -0.0004
H17 4.549 1.782 0.868 -0.062 0.114 -0.164 -0.0184 -0.0165 0.0326 0.0030
H18 4.724 0.293 5.376 -0.200 -0.070 -0.027 0.0493 0.0182 -0.0094 0.0054
H19 2.967 -2.042 6.411 0.183 -0.029 -0.027 -0.0127 -0.0387 0.0307 0.0010
H20 1.643 1.214 5.992 -0.051 0.087 0.050 0.0175 -0.0349 -0.0005 0.0020

Sum of the work: 0.1395 hartree. Energy above the relaxed shape: 0.1414 hartree

COc1ccnc(-c2ccc(C#N)cc2)n1:

atom x y z dx dy dz Fx Fy Fz work
C1 -3.678 -3.655 5.180 -0.014 -0.021 0.009 -0.0036 0.0118 -0.0182 0.0002
O2 -3.440 -1.139 6.111 -0.039 -0.029 0.014 0.0081 0.0118 -0.0051 0.0004
C3 -2.190 0.499 4.609 -0.011 -0.014 0.005 -0.0104 -0.0019 0.0071 -0.0001
C4 -1.958 3.022 5.448 -0.046 0.021 -0.022 0.0056 -0.0127 -0.0006 0.0003
C5 -0.635 4.596 3.886 0.010 -0.017 0.009 -0.0003 0.0156 -0.0042 0.0002
N6 0.281 3.872 1.603 -0.010 -0.022 -0.027 -0.0046 0.0171 0.0157 0.0004
C7 -0.134 1.518 1.000 -0.061 0.025 -0.006 0.0093 -0.0208 -0.0039 0.0005
C8 0.927 0.657 -1.446 -0.003 0.023 0.019 0.0000 -0.0060 -0.0208 0.0003
C9 0.604 -1.849 -2.259 -0.004 0.017 -0.020 -0.0080 -0.0015 0.0126 0.0001
C10 1.448 -2.646 -4.580 -0.095 0.023 -0.029 0.0085 -0.0274 -0.0102 0.0006
C11 2.805 -0.996 -6.115 -0.013 -0.032 -0.006 -0.0061 -0.0089 -0.0166 -0.0002
C12 3.738 -1.756 -8.546 -0.045 0.031 -0.042 0.0190 -0.0221 -0.0434 -0.0001
N13 4.540 -2.429 -10.524 -0.021 0.027 -0.087 -0.0188 0.0165 0.0451 0.0015
C14 3.127 1.473 -5.418 -0.022 -0.067 -0.073 0.0024 0.0272 0.0183 0.0016
C15 2.184 2.319 -3.104 -0.025 -0.011 -0.071 0.0003 0.0085 0.0204 0.0008
N16 -1.299 -0.271 2.431 -0.018 -0.022 0.021 0.0021 0.0062 -0.0074 0.0002
H17 -1.875 -4.467 4.800 -0.056 0.024 -0.081 0.0151 -0.0052 -0.0001 0.0005
H18 -4.727 -3.684 3.396 -0.026 -0.036 -0.004 -0.0014 0.0007 0.0058 0.0000
H19 -4.616 -4.658 6.630 0.089 -0.028 0.004 -0.0107 -0.0100 0.0123 0.0003
H20 -2.632 3.574 7.275 0.032 -0.006 0.004 -0.0034 0.0025 0.0034 0.0001
H21 -0.345 6.584 4.421 0.004 0.013 0.032 0.0005 -0.0115 -0.0041 0.0001
H22 -0.323 -3.201 -1.032 0.057 -0.036 -0.015 -0.0008 0.0038 -0.0006 0.0001
H23 1.227 -4.644 -5.207 -0.070 -0.042 -0.049 -0.0002 0.0198 0.0076 0.0006
H24 4.151 2.771 -6.617 0.013 -0.074 -0.052 -0.0005 -0.0009 -0.0008 -0.0001
H25 2.488 4.255 -2.376 0.041 -0.003 0.036 -0.0022 -0.0127 -0.0122 0.0002

Sum of the work: 0.0083 hartree. Energy above the relaxed shape: 0.0083 hartree